Calculated deprotonation enthalpies (isolated molecules, 298.15 K, from a machine-learned potential, ±0.5 kcal/mol):

OOCc1ccccc1:

ion formed	atom	deprotonation enthalpy (kcal/mol)
[O-]OCc1ccccc1	O	364.9

O=C(O)C1CC(=O)N(Cc2ccccc2)C1:

ion formed	atom	deprotonation enthalpy (kcal/mol)
O=C([O-])C1CC(=O)N(Cc2ccccc2)C1	O	335.4
O=C(O)[C-]1CC(=O)N(Cc2ccccc2)C1	C	357.0
O=C(O)C1[CH-]C(=O)N(Cc2ccccc2)C1	C	364.4

CCCC(O)(O)C1CCC1:

ion formed	atom	deprotonation enthalpy (kcal/mol)
CCCC([O-])(O)C1CCC1	O	359.8

NC(=O)c1cc(C(=O)O)ccn1:

ion formed	atom	deprotonation enthalpy (kcal/mol)
NC(=O)c1cc(C(=O)[O-])ccn1	O	331.2
[NH-]C(=O)c1cc(C(=O)O)ccn1	N	357.6

CS(=O)C(O)(O)CC(F)(F)F:

ion formed	atom	deprotonation enthalpy (kcal/mol)
[CH2-]S(=O)C(O)(O)CC(F)(F)F	C	356.7

CC(=O)Nc1cc(C(C)C)nc([N+](=O)[O-])n1:

ion formed	atom	deprotonation enthalpy (kcal/mol)
CC(=O)[N-]c1cc(C(C)C)nc([N+](=O)[O-])n1	N	331.8
[CH2-]C(=O)Nc1cc(C(C)C)nc([N+](=O)[O-])n1	C	348.3

O=C(O)CC=CC1CO1:

ion formed	atom	deprotonation enthalpy (kcal/mol)
O=C([O-])CC=CC1CO1	O	341.5
O=C(O)[CH-]C=CC1CO1	C	347.8

NC(=O)CCCc1ccc([N+](=O)[O-])cc1:

ion formed	atom	deprotonation enthalpy (kcal/mol)
[NH-]C(=O)CCCc1ccc([N+](=O)[O-])cc1	N	349.1
NC(=O)[CH-]CCc1ccc([N+](=O)[O-])cc1	C	362.3

COC(=O)Sc1cc(C#CF)c(B(O)O)nc1C(F)(F)OCCN:

ion formed	atom	deprotonation enthalpy (kcal/mol)
COC(=O)Sc1cc(C#CF)c(B([O-])O)nc1C(F)(F)OCCN	O	350.2
COC(=O)Sc1cc(C#CF)c(B(O)O)nc1C(F)(F)OCC[NH-]	N	381.5